# Computed electron affinities of radicals (gas phase, 298.15 K, from a machine-learned potential, ±0.02 eV)

radical: anion; electron affinity (eV)
- CCC[CH]C(=O)OC: CCC[CH-]C(=O)OC; 1.578
- CC[CH]C(=O)NCNC(C)=O: CC[CH-]C(=O)NCNC(C)=O; 1.808
- [CH2]C(=O)NCNC(=O)CCC: [CH2-]C(=O)NCNC(=O)CCC; 1.958
- [CH2]C(=O)OC1CC([N+](=O)[O-])CO1: [CH2-]C(=O)OC1CC([N+](=O)[O-])CO1; 2.291
- [CH2]S(=O)(=O)C(C)(Cc1nnsn1)c1cc(C)ccc1O: [CH2-]S(=O)(=O)C(C)(Cc1nnsn1)c1cc(C)ccc1O; 2.944
- Cc1ccc([O])c(C(C)(Cc2nnsn2)S(C)(=O)=O)c1: Cc1ccc([O-])c(C(C)(Cc2nnsn2)S(C)(=O)=O)c1; 2.957
- CCCC(=O)NC[N]C(C)=O: CCCC(=O)NC[N-]C(C)=O; 3.159
- CCCC(=O)[N]CNC(C)=O: CCCC(=O)[N-]CNC(C)=O; 3.185